## Deprotonation enthalpies, calculated (isolated molecules, 298.15 K, from a machine-learned potential, ±0.6 kcal/mol)

### O=CC(S)NC(=O)c1ccccc1

{"ion_formed": "O=CC([S-])NC(=O)c1ccccc1", "atom": "S", "deprotonation_enthalpy_kcal_per_mol": 332.3}
{"ion_formed": "O=CC(S)[N-]C(=O)c1ccccc1", "atom": "N", "deprotonation_enthalpy_kcal_per_mol": 337.8}
{"ion_formed": "O=C[C-](S)NC(=O)c1ccccc1", "atom": "C", "deprotonation_enthalpy_kcal_per_mol": 342.4}

### SC1CCC(Br)C1

{"ion_formed": "[S-]C1CCC(Br)C1", "atom": "S", "deprotonation_enthalpy_kcal_per_mol": 345.5}

### O=CC(=NO)c1nc(O)cc([N+](=O)[O-])n1

{"ion_formed": "O=CC(=NO)c1nc([O-])cc([N+](=O)[O-])n1", "atom": "O", "deprotonation_enthalpy_kcal_per_mol": 316.5}
{"ion_formed": "O=CC(=N[O-])c1nc(O)cc([N+](=O)[O-])n1", "atom": "O", "deprotonation_enthalpy_kcal_per_mol": 327.5}

### COC(=O)CCC(CC(C)C)OC(C)=O

{"ion_formed": "[CH2-]C(=O)OC(CCC(=O)OC)CC(C)C", "atom": "C", "deprotonation_enthalpy_kcal_per_mol": 366.0}
{"ion_formed": "COC(=O)[CH-]CC(CC(C)C)OC(C)=O", "atom": "C", "deprotonation_enthalpy_kcal_per_mol": 366.6}